## Bond lengths and angles (computed, isolated molecules, atoms numbered as in the SMILES, hydrogens last)

### FC#COC#Cc1nnsn1

bond: length (Å)
F1-C2: 1.279
C2#C3: 1.188
C3-O4: 1.331
O4-C5: 1.314
C5#C6: 1.200
C6-C7: 1.421
C7:N8: 1.377
N8:N9: 1.290
N9:S10: 1.657
S10:N11: 1.614
N11:C7: 1.322

angle: value (degrees)
F1-C2-C3: 179.0
C2-C3-O4: 175.3
C3-O4-C5: 115.4
O4-C5-C6: 176.4
C5-C6-C7: 179.8
C6-C7-N8: 120.1
C6-C7-N11: 122.7
N8-C7-N11: 117.2
C7-N8-N9: 111.1
N8-N9-S10: 109.2
N9-S10-N11: 96.8
S10-N11-C7: 105.8

### FC#Cc1nnc(OCc2nsnc2C(F)(F)F)s1

bond: length (Å)
F1-C2: 1.272
C2#C3: 1.199
C3-C4: 1.418
C4:N5: 1.302
N5:N6: 1.370
N6:C7: 1.296
C7-O8: 1.330
O8-C9: 1.438
C9-C10: 1.492
C10:N11: 1.322
N11:S12: 1.623
S12:N13: 1.620
N13:C14: 1.318
C14-C15: 1.505
C15-F16: 1.325
C15-F17: 1.339
C15-F18: 1.334
C7:S19: 1.725
S19:C4: 1.740
C14:C10: 1.425

angle: value (degrees)
F1-C2-C3: 179.0
C2-C3-C4: 177.9
C3-C4-N5: 124.0
C3-C4-S19: 121.5
N5-C4-S19: 114.5
C4-N5-N6: 112.5
N5-N6-C7: 111.8
N6-C7-O8: 125.1
N6-C7-S19: 115.7
O8-C7-S19: 119.2
C7-O8-C9: 114.2
O8-C9-C10: 106.1
C9-C10-N11: 120.3
C9-C10-C14: 127.3

### F/C(=C/c1ccncc1C(F)(F)F)c1ncnc2cccc(F)c12

bond: length (Å)
F1-C2: 1.341
C2=C3: 1.330
C3-C4: 1.469
C4:C5: 1.393
C5:C6: 1.388
C6:N7: 1.333
N7:C8: 1.334
C8:C9: 1.390
C9-C10: 1.501
C10-F11: 1.336
C10-F12: 1.334
C10-F13: 1.344
C2-C14: 1.484
C14:N15: 1.315
N15:C16: 1.358
C16:N17: 1.308
N17:C18: 1.362
C18:C19: 1.413
C19:C20: 1.370
C20:C21: 1.412
C21:C22: 1.364
C22-F23: 1.337
C22:C24: 1.413
C9:C4: 1.401
C24:C14: 1.423
C24:C18: 1.417

angle: value (degrees)
F1-C2-C3: 119.5
F1-C2-C14: 112.5
C3-C2-C14: 127.8
C2-C3-C4: 123.6
C3-C4-C5: 121.5
C3-C4-C9: 122.1
C5-C4-C9: 116.3
C4-C5-C6: 119.8
C5-C6-N7: 123.9
C6-N7-C8: 116.6
N7-C8-C9: 123.9
C8-C9-C10: 119.6
C8-C9-C4: 119.5
C10-C9-C4: 120.9

### F/C(=C\c1ccncc1C(F)(F)F)c1ncnc2cccc(F)c12

bond: length (Å)
F1-C2: 1.340
C2=C3: 1.334
C3-C4: 1.464
C4:C5: 1.396
C5:C6: 1.388
C6:N7: 1.333
N7:C8: 1.334
C8:C9: 1.390
C9-C10: 1.502
C10-F11: 1.340
C10-F12: 1.343
C10-F13: 1.334
C2-C14: 1.479
C14:N15: 1.316
N15:C16: 1.357
C16:N17: 1.307
N17:C18: 1.362
C18:C19: 1.412
C19:C20: 1.370
C20:C21: 1.411
C21:C22: 1.364
C22-F23: 1.336
C22:C24: 1.414
C9:C4: 1.405
C24:C14: 1.425
C24:C18: 1.418

angle: value (degrees)
F1-C2-C3: 122.6
F1-C2-C14: 113.7
C3-C2-C14: 123.6
C2-C3-C4: 126.9
C3-C4-C5: 122.6
C3-C4-C9: 121.2
C5-C4-C9: 116.1
C4-C5-C6: 119.7
C5-C6-N7: 124.2
C6-N7-C8: 116.5
N7-C8-C9: 123.9
C8-C9-C10: 119.1
C8-C9-C4: 119.6
C10-C9-C4: 121.3

### F[C@@H](COc1cnco1)c1nnon1

bond: length (Å)
F1-C2: 1.382
C2-C3: 1.514
C3-O4: 1.419
O4-C5: 1.335
C5:C6: 1.353
C6:N7: 1.397
N7:C8: 1.284
C8:O9: 1.365
C2-C10: 1.489
C10:N11: 1.380
N11:N12: 1.252
N12:O13: 1.398
O13:N14: 1.350
O9:C5: 1.349
N14:C10: 1.297

angle: value (degrees)
F1-C2-C3: 107.2
F1-C2-C10: 108.9
C3-C2-C10: 111.9
C2-C3-O4: 106.0
C3-O4-C5: 113.1
O4-C5-C6: 136.1
O4-C5-O9: 114.2
C6-C5-O9: 109.7
C5-C6-N7: 107.6
C6-N7-C8: 104.6
N7-C8-O9: 114.7
C8-O9-C5: 103.4
C2-C10-N11: 123.6
C2-C10-N14: 124.7

### F[C@@H](Cl)S[C@@H]1NC[C@H](Cl)CS1

bond: length (Å)
F1-C2: 1.362
C2-Cl3: 1.769
C2-S4: 1.795
S4-C5: 1.825
C5-N6: 1.434
N6-C7: 1.459
C7-C8: 1.524
C8-Cl9: 1.792
C8-C10: 1.515
C10-S11: 1.811
S11-C5: 1.827

angle: value (degrees)
F1-C2-Cl3: 107.8
F1-C2-S4: 112.3
Cl3-C2-S4: 108.6
C2-S4-C5: 99.5
S4-C5-N6: 112.5
S4-C5-S11: 106.2
N6-C5-S11: 116.2
C5-N6-C7: 116.0
N6-C7-C8: 113.7
C7-C8-Cl9: 108.1
C7-C8-C10: 112.1
Cl9-C8-C10: 108.7
C8-C10-S11: 110.4
C10-S11-C5: 97.4